Acidities of CN(C)CC(=O)C=C(O)Br, computed (isolated molecules, 298.15 K, from a machine-learned potential, ±2 kJ/mol)

ion formed	atom	deprotonation enthalpy (kJ/mol)
CN(C)CC(=O)C=C([O-])Br	O	1331